# Calculated deprotonation enthalpy by substituent (isolated molecules, 298.15 K, ±3 kJ/mol)

{"substituent": "methoxycarbonyl", "molecule": "COC(=O)c1cccc2cc(S(C)(=O)=O)[nH]c12", "product": "COC(=O)c1cccc2cc(S(C)(=O)=O)[n-]c12", "deprotonation_enthalpy_kj_per_mol": 1402.5}
{"substituent": "aminomethyl", "molecule": "CS(=O)(=O)c1cc2cccc(CN)c2[nH]1", "product": "CS(=O)(=O)c1cc2cccc(CN)c2[n-]1", "deprotonation_enthalpy_kj_per_mol": 1390.3}
{"substituent": "methyl", "molecule": "Cc1cccc2cc(S(C)(=O)=O)[nH]c12", "product": "Cc1cccc2cc(S(C)(=O)=O)[n-]c12", "deprotonation_enthalpy_kj_per_mol": 1394.8}
{"substituent": "methylsulfonyl", "molecule": "CS(=O)(=O)c1cc2cccc(S(C)(=O)=O)c2[nH]1", "product": "CS(=O)(=O)c1cc2cccc(S(C)(=O)=O)c2[n-]1", "deprotonation_enthalpy_kj_per_mol": 1355.3}
{"substituent": "ethynyl", "molecule": "C#Cc1cccc2cc(S(C)(=O)=O)[nH]c12", "product": "C#Cc1cccc2cc(S(C)(=O)=O)[n-]c12", "deprotonation_enthalpy_kj_per_mol": 1387.5}